Computed enthalpies of homolysis (isolated molecules, 298.15 K, machine-learned potential, ±0.5 kcal/mol):

CCC1CC(C(=O)O)CCC1=O:

bond: radicals formed | enthalpy of homolysis (kcal/mol)
O-H: CCC1CC(C([O])=O)CCC1=O + [H] | 109.3
C-O: CCC1CC([C]=O)CCC1=O + [OH] | 109.2
C-H: [CH2]CC1CC(C(=O)O)CCC1=O + [H] | 101.6
C-H: CCC1CC(C(=O)O)[CH]CC1=O + [H] | 99.5
C-H: CCC1[CH]C(C(=O)O)CCC1=O + [H] | 99.5
C-H: C[CH]C1CC(C(=O)O)CCC1=O + [H] | 99.1
C-H: CCC1CC(C(=O)O)C[CH]C1=O + [H] | 92.7
C-C: CCC1C[CH]CCC1=O + O=[C]O | 91.5
C-H: CCC1C[C](C(=O)O)CCC1=O + [H] | 91.3
C-C: [CH3] + [CH2]C1CC(C(=O)O)CCC1=O | 89.8
C-H: CC[C]1CC(C(=O)O)CCC1=O + [H] | 88.0
C-C: [CH2]C + O=C1[CH]CC(C(=O)O)CC1 | 80.4

CCC1CC(C(C)C)CCC1=O:

C-H: [CH2]CC1CC(C(C)C)CCC1=O + [H] | 101.5
C-H: [CH2]C(C)C1CCC(=O)C(CC)C1 + [H] | 101.2
C-H: C[CH]C1CC(C(C)C)CCC1=O + [H] | 98.9
C-H: CCC1[CH]C(C(C)C)CCC1=O + [H] | 98.4
C-H: CCC1CC(C(C)C)[CH]CC1=O + [H] | 98.1
C-H: CCC1C[C](C(C)C)CCC1=O + [H] | 97.0
C-H: CCC1CC([C](C)C)CCC1=O + [H] | 96.3
C-H: CCC1CC(C(C)C)C[CH]C1=O + [H] | 92.3
C-C: [CH3] + [CH2]C1CC(C(C)C)CCC1=O | 89.7
C-H: CC[C]1CC(C(C)C)CCC1=O + [H] | 87.7
C-C: C[CH]C1CCC(=O)C(CC)C1 + [CH3] | 87.0
C-C: CCC1C[CH]CCC1=O + C[CH]C | 85.6
C-C: [CH2]C + CC(C)C1C[CH]C(=O)CC1 | 80.2

CCC1CC(C(F)(F)F)CCC1=O:

C-F: CCC1CC([C](F)F)CCC1=O + [F] | 127.8
C-H: [CH2]CC1CC(C(F)(F)F)CCC1=O + [H] | 101.3
C-C: CCC1C[CH]CCC1=O + F[C](F)F | 100.0
C-H: CCC1C[C](C(F)(F)F)CCC1=O + [H] | 99.9
C-H: CCC1CC(C(F)(F)F)[CH]CC1=O + [H] | 99.7
C-H: CCC1[CH]C(C(F)(F)F)CCC1=O + [H] | 99.7
C-H: C[CH]C1CC(C(F)(F)F)CCC1=O + [H] | 98.8
C-H: CCC1CC(C(F)(F)F)C[CH]C1=O + [H] | 92.8
C-C: [CH3] + [CH2]C1CC(C(F)(F)F)CCC1=O | 89.9
C-H: CC[C]1CC(C(F)(F)F)CCC1=O + [H] | 87.8
C-C: [CH2]C + O=C1[CH]CC(C(F)(F)F)CC1 | 80.5

CCC1CC(C(N)=O)CCC1=O:

N-H: CCC1CC(C([NH])=O)CCC1=O + [H] | 111.8
C-H: [CH2]CC1CC(C(N)=O)CCC1=O + [H] | 101.0
C-H: CCC1[CH]C(C(N)=O)CCC1=O + [H] | 99.2
C-H: C[CH]C1CC(C(N)=O)CCC1=O + [H] | 99.2
C-N: CCC1CC([C]=O)CCC1=O + [NH2] | 98.3
C-H: CCC1CC(C(N)=O)[CH]CC1=O + [H] | 97.8
C-H: CCC1C[C](C(N)=O)CCC1=O + [H] | 92.6
C-H: CCC1CC(C(N)=O)C[CH]C1=O + [H] | 91.4
C-C: [CH3] + [CH2]C1CC(C(N)=O)CCC1=O | 89.8
C-H: CC[C]1CC(C(N)=O)CCC1=O + [H] | 87.2
C-C: CCC1C[CH]CCC1=O + N[C]=O | 85.7
C-C: [CH2]C + NC(=O)C1C[CH]C(=O)CC1 | 82.2